Deprotonation enthalpies, computed (gas phase, 298.15 K, from a machine-learned potential, ±1.9 kJ/mol)

CC(=O)NCC(=O)Br

ion formed	atom	deprotonation enthalpy (kJ/mol)
CC(=O)N[CH-]C(=O)Br	C	1405
CC(=O)[N-]CC(=O)Br	N	1438
[CH2-]C(=O)NCC(=O)Br	C	1525

C=C(C)C=C(O)CF

ion formed	atom	deprotonation enthalpy (kJ/mol)
C=C(C)C=C([O-])CF	O	1429

O=C(O)c1cncc(C(=O)O)c1

ion formed	atom	deprotonation enthalpy (kJ/mol)
O=C([O-])c1cncc(C(=O)O)c1	O	1382